Distorted molecules: calculated positions (Å), relaxed positions (Å), forces (kJ/mol/Å, ±0.9) and work on the way back, half of force times distance (kJ/mol); atoms in the order of the SMILES, hydrogens last

CCN(C(=O)O)C(F)F

{"atoms": ["C", "C", "N", "C", "O", "O", "C", "F", "F", "H", "H", "H", "H", "H", "H", "H"],
 "positions": [[1.029, 1.37, -0.872], [1.053, 0.234, 0.172], [-0.207, -0.5, 0.246], [-1.358, -0.005, 0.859], [-2.441, -0.592, 0.893], [-1.15, 1.126, 1.417], [-0.374, -1.755, -0.473], [0.031, -1.599, -1.814], [0.503, -2.65, 0.085], [0.3, 2.184, -0.544], [2.003, 1.855, -0.795], [0.895, 0.993, -1.849], [1.825, -0.554, -0.087], [1.259, 0.617, 1.248], [-2.005, 1.337, 1.885], [-1.368, -2.118, -0.375]],
 "relaxed_positions": [[1.041, 1.367, -0.82], [1.024, 0.239, 0.196], [-0.246, -0.493, 0.212], [-1.37, -0.041, 0.839], [-2.441, -0.601, 0.86], [-1.142, 1.138, 1.453], [-0.326, -1.725, -0.465], [0.073, -1.58, -1.755], [0.538, -2.623, 0.077], [0.275, 2.103, -0.589], [2.01, 1.864, -0.801], [0.871, 0.981, -1.822], [1.796, -0.494, -0.027], [1.209, 0.615, 1.199], [-1.979, 1.368, 1.87], [-1.334, -2.119, -0.428]],
 "forces": [[7.6, 111.2, 256.2], [60.4, -23.0, 96.1], [-164.9, -91.4, -63.2], [-58.2, -338.8, -156.8], [113.2, 52.5, -12.1], [-81.6, 281.8, 199.8], [228.0, 146.5, 22.8], [-63.2, -30.3, 171.4], [-41.9, 16.3, -67.7], [60.6, -125.2, -75.6], [10.4, 0.0, -27.4], [-43.0, -21.2, -94.6], [-71.1, 104.9, 34.0], [-12.0, -50.2, -190.3], [120.0, -16.8, -65.0], [-64.0, -16.5, -27.6]],
 "work": [[6.5], [0.2], [4.0], [8.0], [0.0], [5.0], [7.8], [3.4], [-0.2], [6.0], [0.1], [-0.6], [5.2], [5.0], [1.8], [-0.3]]}

Sum of the work: 51.8 kJ/mol. Energy above the relaxed shape: 52.2 kJ/mol

C=C[C@H](OC/C=C/CC)OC(F)(F)F

{"atoms": ["C", "C", "C", "O", "C", "C", "C", "C", "C", "O", "C", "F", "F", "F", "H", "H", "H", "H", "H", "H", "H", "H", "H", "H", "H", "H", "H"],
 "positions": [[1.783, -2.576, -1.95], [2.134, -1.745, -1.021], [1.541, -0.475, -0.768], [0.704, -0.158, -1.748], [-0.177, 0.996, -1.464], [-1.342, 0.586, -0.399], [-1.416, 1.176, 0.729], [-2.52, 0.773, 1.774], [-3.439, -0.227, 1.322], [2.55, 0.603, -0.649], [2.949, 0.97, 0.595], [1.814, 1.725, 1.175], [3.143, 0.0, 1.429], [3.886, 1.764, 0.468], [2.205, -3.549, -2.107], [0.969, -2.306, -2.728], [2.803, -2.129, -0.337], [0.918, -0.519, 0.254], [0.378, 1.86, -1.047], [-0.612, 1.336, -2.342], [-1.893, -0.173, -0.734], [-0.664, 2.041, 1.035], [-3.096, 1.831, 1.985], [-1.906, 0.485, 2.63], [-4.188, -0.474, 2.176], [-3.923, -0.082, 0.446], [-2.921, -1.26, 1.102]],
 "relaxed_positions": [[1.76, -2.597, -1.978], [2.132, -1.8, -0.981], [1.511, -0.467, -0.712], [0.673, -0.108, -1.732], [-0.201, 0.987, -1.412], [-1.269, 0.58, -0.45], [-1.426, 1.149, 0.746], [-2.483, 0.809, 1.752], [-3.43, -0.306, 1.342], [2.587, 0.528, -0.642], [2.906, 0.958, 0.577], [1.896, 1.604, 1.186], [3.257, -0.039, 1.405], [3.924, 1.794, 0.484], [2.237, -3.555, -2.123], [0.98, -2.303, -2.663], [2.913, -2.085, -0.291], [0.999, -0.452, 0.254], [0.381, 1.824, -1.023], [-0.624, 1.276, -2.371], [-1.924, -0.22, -0.775], [-0.736, 1.939, 1.031], [-3.051, 1.717, 1.971], [-1.987, 0.546, 2.691], [-4.162, -0.493, 2.125], [-3.971, -0.048, 0.432], [-2.891, -1.234, 1.159]],
 "forces": [[-259.7, -48.5, -365.0], [62.5, -72.7, 17.3], [-180.7, 165.5, 340.8], [-179.5, 203.6, -141.5], [-20.7, -105.1, 348.4], [496.5, 192.5, -394.9], [-32.8, 248.5, 422.4], [195.6, 489.8, -32.1], [-25.3, -507.5, 307.5], [27.3, -88.9, 55.9], [-611.6, -8.9, -128.2], [189.4, -103.8, -46.2], [65.5, -66.7, 64.2], [309.9, 208.7, 41.3], [28.8, -21.4, 32.5], [145.8, -33.7, 140.2], [153.7, -21.1, 150.4], [150.6, 26.7, -160.8], [1.9, -73.7, -10.1], [-59.5, -1.7, -183.1], [-229.0, -270.6, -91.9], [-164.8, -191.7, -63.3], [129.4, -249.0, -5.5], [-62.8, 8.1, 37.0], [96.5, 39.6, -154.9], [-169.3, 111.7, -246.0], [-57.6, 170.2, 65.6]],
 "work": [[8.6], [2.3], [12.9], [6.7], [9.8], [27.6], [0.4], [12.8], [23.0], [4.0], [14.4], [13.8], [4.3], [9.3], [0.3], [5.3], [11.4], [7.0], [1.2], [3.1], [11.8], [15.8], [17.1], [3.9], [4.8], [7.7], [3.2]]}

Sum of the work: 242.6 kJ/mol. Energy above the relaxed shape: 251.0 kJ/mol

CC#Cc1cc(CO)n[nH]1

{"atoms": ["C", "C", "C", "C", "C", "C", "C", "O", "N", "N", "H", "H", "H", "H", "H", "H", "H", "H"],
 "positions": [[3.05, -1.435, 2.957], [1.918, -0.832, 2.004], [1.12, -0.519, 1.314], [0.013, -0.013, 0.245], [0.24, 0.26, -0.895], [-1.139, 0.672, -1.404], [-1.728, 1.001, -2.683], [-3.128, 1.189, -2.727], [-1.903, 0.6, -0.321], [-1.258, 0.05, 0.745], [3.034, -0.573, 3.838], [3.801, -1.424, 2.373], [2.722, -2.377, 3.261], [0.83, 0.4, -1.699], [-1.24, 1.908, -2.964], [-1.4, 0.274, -3.561], [-3.471, 1.144, -1.582], [-1.562, 0.04, 1.583]],
 "relaxed_positions": [[2.963, -1.376, 2.89], [1.934, -0.914, 1.967], [1.088, -0.529, 1.196], [0.094, -0.079, 0.292], [0.14, 0.215, -1.058], [-1.173, 0.604, -1.387], [-1.734, 1.053, -2.7], [-3.138, 1.181, -2.66], [-1.971, 0.558, -0.326], [-1.187, 0.145, 0.68], [3.114, -0.654, 3.691], [3.907, -1.509, 2.368], [2.681, -2.328, 3.335], [1.0, 0.15, -1.699], [-1.281, 2.009, -2.977], [-1.472, 0.33, -3.475], [-3.398, 1.126, -1.735], [-1.571, 0.017, 1.598]],
 "forces": [[-754.1, 526.0, 300.1], [1170.3, -560.9, 1039.6], [-1262.8, 539.9, -1141.1], [360.6, -532.1, 1583.3], [-328.2, 374.2, -1166.7], [39.4, -187.6, 510.2], [28.7, -49.1, -284.6], [-110.7, -41.9, 509.9], [-332.7, 13.0, -89.4], [371.6, 135.4, -1032.8], [64.6, -260.4, -195.6], [566.5, -5.5, -319.3], [-25.0, -126.4, 71.8], [333.8, -35.0, -116.7], [22.5, 102.5, -52.1], [-68.6, 87.7, 189.1], [171.8, 4.6, -473.0], [-247.8, 15.8, 667.3]],
 "work": [[38.3], [13.1], [84.8], [69.4], [103.1], [10.0], [1.1], [17.8], [11.3], [53.2], [27.5], [31.1], [0.1], [32.7], [5.1], [13.1], [42.4], [5.9]]}

Sum of the work: 559.9 kJ/mol. Energy above the relaxed shape: 584.3 kJ/mol